**Calculated reaction enthalpies from bond strengths (isolated molecules, 298.15 K, bond dissociation enthalpies in kcal/mol, ±0.5 kcal/mol)**

COC(C)(O)Br + ClCl (chlorine) -> CC(O)(Br)OCCl + Cl (hydrogen chloride)
Broken: C-H in COC(C)(O)Br 98.5, Cl-Cl in ClCl (chlorine) 57.8
Formed: C-Cl in CC(O)(Br)OCCl 82.4, H-Cl in Cl (hydrogen chloride) 103.0
ΔH = 156.3 - 185.4 = -29.1 kcal/mol